Distorted molecules, computed positions (Å) and forces (eV/Å, ±0.009). Atoms in the order of the SMILES, hydrogens last

C=C(C)C[C@@](O)(C#N)C(=O)O

Energy above the relaxed shape: 0.363 eV

{"atoms": ["C", "C", "C", "C", "C", "O", "C", "N", "C", "O", "O", "H", "H", "H", "H", "H", "H", "H", "H", "H"],
 "positions": [[1.282, -1.156, -1.285], [0.776, -1.092, -0.08], [0.272, -2.259, 0.662], [0.73, 0.235, 0.665], [-0.557, 1.014, 0.599], [-1.555, 0.254, 1.25], [-0.463, 2.306, 1.234], [-0.313, 3.306, 1.743], [-1.025, 1.209, -0.884], [-2.075, 0.862, -1.304], [-0.119, 1.895, -1.536], [1.666, -0.262, -1.817], [1.291, -2.051, -1.865], [-0.782, -2.09, 0.958], [0.313, -3.143, 0.016], [0.849, -2.453, 1.532], [0.968, 0.116, 1.682], [1.515, 0.924, 0.235], [-2.324, 0.215, 0.665], [-0.453, 2.013, -2.483]],
 "forces": [[0.691, 1.109, -1.89], [-0.461, 1.188, 1.43], [-1.422, -0.672, -0.856], [1.79, 1.096, -1.948], [-1.783, -1.665, -1.012], [-0.226, 0.017, 0.074], [0.132, -1.729, -0.948], [0.277, 2.646, 1.333], [0.982, 0.567, 1.684], [-1.182, -0.694, -0.363], [0.09, 0.618, -2.603], [-0.268, -0.58, 0.554], [0.06, -0.599, -0.085], [0.596, -0.16, 0.001], [-0.043, 0.047, 0.205], [0.475, -0.091, 0.873], [0.247, -0.283, 1.394], [-0.618, -0.749, 0.429], [0.051, 0.089, -0.006], [0.613, -0.155, 1.732]]}

N#CC[C@H]1CC[C@@H](CF)CC1

Energy above the relaxed shape: 0.491 eV

{"atoms": ["N", "C", "C", "C", "C", "C", "C", "C", "F", "C", "C", "H", "H", "H", "H", "H", "H", "H", "H", "H", "H", "H", "H", "H", "H"],
 "positions": [[-0.01, 3.561, -0.944], [-0.758, 2.867, -0.445], [-1.747, 1.977, 0.185], [-1.183, 0.533, 0.337], [-0.812, -0.023, -1.046], [-0.251, -1.462, -0.923], [0.953, -1.529, 0.041], [2.137, -0.943, -0.654], [3.266, -1.119, 0.212], [0.603, -0.917, 1.344], [0.062, 0.485, 1.192], [-2.667, 1.951, -0.437], [-1.972, 2.388, 1.187], [-1.973, -0.052, 0.779], [-1.733, -0.063, -1.695], [-0.135, 0.595, -1.583], [-0.065, -1.885, -1.914], [-1.079, -2.129, -0.527], [1.148, -2.614, 0.202], [2.051, 0.1, -0.808], [2.382, -1.42, -1.561], [-0.138, -1.545, 1.874], [1.526, -0.911, 1.996], [-0.233, 0.92, 2.254], [0.827, 1.182, 0.836]],
 "forces": [[1.724, 1.476, -1.081], [-2.063, -1.564, 1.123], [0.065, -0.322, 0.272], [0.654, 1.046, -1.344], [-1.942, -1.557, -0.254], [-1.421, -0.297, 0.48], [-0.754, -1.926, -1.625], [1.154, -0.338, 2.19], [-0.523, 0.186, -0.653], [0.884, 0.199, 1.873], [-0.829, 1.422, 2.905], [0.566, 0.155, 0.444], [-0.077, -0.154, -0.534], [-0.239, -0.409, 0.166], [0.743, 0.023, 0.581], [0.739, 0.755, -0.15], [0.412, 0.177, 0.069], [0.859, 0.772, -0.169], [0.141, 0.635, -0.093], [-0.096, 1.135, -0.194], [0.135, -0.68, -1.026], [0.258, 0.227, -0.327], [-0.975, 0.063, -0.586], [0.671, -0.901, -1.841], [-0.085, -0.124, -0.228]]}